Computed vibrations of OCO/N=C/O/N=C\C(=N\O)c1nc(F)n[nH]1, C6H7FN6O4 (gas phase, harmonic)

Harmonic vibrations (cm^-1): 6, 27, 47, 61, 68, 102, 128, 150, 158, 182, 244, 260, 290, 326, 346, 355, 402, 449, 452, 496, 512, 537, 583, 609, 610, 662, 668, 740, 757, 771, 850, 920, 931, 942, 998, 1010, 1047, 1060, 1068, 1090, 1115, 1140, 1212, 1228, 1293, 1320, 1341, 1372, 1383, 1406, 1409, 1442, 1489, 1515, 1545, 1582, 1633, 1682, 1717, 3050, 3161, 3194, 3217, 3674, 3828, 3831
Zero-point energy: 4.445 eV
Entropy at 298.15 K (vibrations below 60 cm^-1 counted as 60): 540.6 J/(mol K)
Rotational constants (GHz): 1.566, 0.142, 0.132